## Calculated isomers (gas phase, 298.15 K)

### C12H11ClO2 (±0.2 kcal/mol)

{"isomer": "CC(=O)O[C@@H]1[C@@H]2[C@@H](c3ccc(Cl)cc3)[C@H]12", "enthalpy_above_the_lowest_of_these_kcal_per_mol": 0.0}
{"isomer": "CC(=O)O[C@H]1[C@@H]2[C@@H](c3ccc(Cl)cc3)[C@H]12", "enthalpy_above_the_lowest_of_these_kcal_per_mol": 2.4}

### C8H8 (±0.4 kcal/mol)

{"isomer": "c1ccc2c(c1)CC2", "enthalpy_above_the_lowest_of_these_kcal_per_mol": 0.0}
{"isomer": "CC#C/C=C\\C#CC", "enthalpy_above_the_lowest_of_these_kcal_per_mol": 57.9}
{"isomer": "C#C/C=C(\\C)C#CC", "enthalpy_above_the_lowest_of_these_kcal_per_mol": 58.5}
{"isomer": "C=CC=C=CC#CC", "enthalpy_above_the_lowest_of_these_kcal_per_mol": 62.0}
{"isomer": "C#CC#CCCC=C", "enthalpy_above_the_lowest_of_these_kcal_per_mol": 66.3}
{"isomer": "C#CC1=C[C@@H]1C1CC1", "enthalpy_above_the_lowest_of_these_kcal_per_mol": 93.2}

### C6H9NO (±0.4 kcal/mol)

{"isomer": "Cc1ccc(CN)o1", "enthalpy_above_the_lowest_of_these_kcal_per_mol": 0.0}
{"isomer": "C=C(C)[C@@H](C#N)CO", "enthalpy_above_the_lowest_of_these_kcal_per_mol": 8.0}
{"isomer": "C=CCC(=N)C(C)=O", "enthalpy_above_the_lowest_of_these_kcal_per_mol": 9.5}
{"isomer": "C#C[C@@H](C)CC(N)=O", "enthalpy_above_the_lowest_of_these_kcal_per_mol": 11.7}
{"isomer": "C#CCCC(=O)NC", "enthalpy_above_the_lowest_of_these_kcal_per_mol": 18.5}
{"isomer": "C=C(C)C(=C=O)CN", "enthalpy_above_the_lowest_of_these_kcal_per_mol": 18.8}

### C9H15N (±0.5 kcal/mol)

{"isomer": "N#CCCCCC1CCC1", "enthalpy_above_the_lowest_of_these_kcal_per_mol": 0.0}
{"isomer": "C=C(C)C/C(=N\\C)C1CC1", "enthalpy_above_the_lowest_of_these_kcal_per_mol": 21.9}
{"isomer": "C#CC/C(=N\\C)C(C)(C)C", "enthalpy_above_the_lowest_of_these_kcal_per_mol": 29.2}

### C6H11O3P (±0.2 kcal/mol)

{"isomer": "CP(C)[C@@H]1C[C@@H](C(=O)O)O1", "enthalpy_above_the_lowest_of_these_kcal_per_mol": 0.0}
{"isomer": "CP(C)[C@@H]1C[C@H](C(=O)O)O1", "enthalpy_above_the_lowest_of_these_kcal_per_mol": 0.5}

### C9H17NO2 (±0.5 kcal/mol)

{"isomer": "CC(=O)NC/C(O)=C/C(C)(C)C", "enthalpy_above_the_lowest_of_these_kcal_per_mol": 0.0}
{"isomer": "COC(CCC#N)(OC)C(C)C", "enthalpy_above_the_lowest_of_these_kcal_per_mol": 28.0}
{"isomer": "C#CCCC(OC)(OC)N(C)C", "enthalpy_above_the_lowest_of_these_kcal_per_mol": 74.4}

### C10H14F3NOSi (±0.7 kcal/mol)

{"isomer": "C[Si@@](CN)(COC(F)(F)F)c1ccccc1", "enthalpy_above_the_lowest_of_these_kcal_per_mol": 0.0}
{"isomer": "C[Si](C)(CC(F)(F)F)c1cccc(NO)c1", "enthalpy_above_the_lowest_of_these_kcal_per_mol": 17.2}

### C11H21N3O2 (±0.3 kcal/mol)

{"isomer": "O/N=C/OC[C@@H]1C[C@H]2CCCC[C@@H]2NCN1", "enthalpy_above_the_lowest_of_these_kcal_per_mol": 0.0}
{"isomer": "O/N=C/OC[C@@H]1C[C@H]2CCCC[C@H]2NCN1", "enthalpy_above_the_lowest_of_these_kcal_per_mol": 0.8}
{"isomer": "O/N=C/OC[C@@H]1C[C@@H]2CCCC[C@@H]2NCN1", "enthalpy_above_the_lowest_of_these_kcal_per_mol": 2.4}
{"isomer": "O/N=C\\OC[C@@H]1C[C@@H]2CCCC[C@@H]2NCN1", "enthalpy_above_the_lowest_of_these_kcal_per_mol": 5.6}